**Vibrations (calculated, gas phase, harmonic)**

C#CC/C(C[Si](C)(C)C)=N/O, C8H15NOSi

Frequencies (harmonic, cm-1): 52, 59, 68, 112, 131, 156, 164, 174, 175, 184, 215, 218, 252, 306, 333, 337, 348, 404, 453, 538, 620, 640, 644, 662, 679, 696, 704, 706, 730, 778, 816, 863, 875, 876, 889, 925, 946, 1001, 1138, 1167, 1222, 1284, 1284, 1290, 1293, 1326, 1400, 1456, 1457, 1462, 1463, 1467, 1469, 1472, 1480, 1704, 2177, 3026, 3027, 3030, 3039, 3046, 3106, 3108, 3108, 3110, 3111, 3115, 3120, 3127, 3462, 3842
Zero-point energy: 557.0 kJ/mol
Entropy at 298.15 K (vibrations below 60 cm^-1 counted as 60): 508.0 J/(mol K)
Rotational constants (GHz): 1.073, 0.859, 0.578

C#CC/C(C[Si](C)(C)C)=N\O, C8H15NOSi

Frequencies (harmonic, cm-1): 21, 52, 64, 102, 133, 152, 163, 171, 185, 192, 221, 223, 230, 274, 314, 336, 372, 396, 496, 537, 603, 623, 642, 656, 678, 686, 693, 706, 715, 776, 815, 817, 865, 876, 880, 934, 966, 1000, 1141, 1180, 1236, 1284, 1288, 1289, 1296, 1319, 1391, 1448, 1453, 1458, 1460, 1464, 1469, 1472, 1480, 1687, 2179, 3025, 3026, 3027, 3050, 3052, 3088, 3104, 3110, 3110, 3111, 3114, 3114, 3118, 3462, 3850
Zero-point energy: 555.8 kJ/mol
Entropy at 298.15 K (vibrations below 60 cm^-1 counted as 60): 510.9 J/(mol K)
Rotational constants (GHz): 1.083, 0.746, 0.526

C#CC/C(Cl)=N\O, C4H4ClNO

Frequencies (harmonic, cm-1): 30, 125, 275, 285, 300, 329, 370, 433, 484, 617, 651, 666, 758, 928, 974, 980, 1144, 1250, 1334, 1396, 1469, 1691, 2187, 3064, 3133, 3465, 3844
Zero-point energy: 192.5 kJ/mol
Entropy at 298.15 K (vibrations below 60 cm^-1 counted as 60): 361.6 J/(mol K)
Rotational constants (GHz): 2.450, 1.874, 1.162